Acidities of COc1c[nH]c2cc(N(C)C)ccc12 (computed, gas phase, 298.15 K, machine-learned potential, ±0.6 kcal/mol):

ion formed,atom,deprotonation enthalpy (kcal/mol)
COc1c[n-]c2cc(N(C)C)ccc12,N,350.1